## Calculated electron affinities of radicals (gas phase, 298.15 K, machine-learned potential, ±0.02 eV)

radical: anion | electron affinity (eV)
- C#C[C](N)C(=O)OCOC: C#C[C-](N)C(=O)OCOC | 1.612
- C#CC([NH])C(=O)OCOC: C#CC([NH-])C(=O)OCOC | 1.766
- C=CC1CCCCS[C]1S(C)(=O)=O: C=CC1CCCCS[C-]1S(C)(=O)=O | 2.354
- [CH2]S(=O)(=O)C1SCCCCC1C=C: C=CC1CCCCSC1S([CH2-])(=O)=O | 2.464
- [CH2]S(=O)(=O)C1CC(OC)OC1=O: [CH2-]S(=O)(=O)C1CC(OC)OC1=O | 2.684
- COC1C[C](S(C)(=O)=O)C(=O)O1: COC1C[C-](S(C)(=O)=O)C(=O)O1 | 3.051
- CC(C)c1cnccc1C([NH])=O: CC(C)c1cnccc1C([NH-])=O | 3.348
- [C]#CC(N)C(=O)OCOC: [C-]#CC(N)C(=O)OCOC | 3.505